Electron affinities of radicals (computed, isolated molecules, 298.15 K, from a machine-learned potential, ±2 kJ/mol)

radical	anion	electron affinity (kJ/mol)
C=CC1CN([N]C(C)=O)CCO1	C=CC1CN([N-]C(C)=O)CCO1	200
[CH2]C(=O)NN1CCOC(C=C)C1	C=CC1CN(NC([CH2-])=O)CCO1	177
[C]#CCC1C=N1	[C-]#CCC1C=N1	294
[CH2]C(=O)c1cccc(C=C)c1	C=Cc1cccc(C([CH2-])=O)c1	206
[CH2]C(=O)Nc1cncc([N+](=O)[O-])c1	[CH2-]C(=O)Nc1cncc([N+](=O)[O-])c1	241
CC(=O)[N]c1cncc([N+](=O)[O-])c1	CC(=O)[N-]c1cncc([N+](=O)[O-])c1	336